## Computed deprotonation enthalpies of C#Cc1cocc1C#C (isolated molecules, 298.15 K, from a machine-learned potential, ±2 kJ/mol)

ion formed        atom  deprotonation enthalpy (kJ/mol)
[C-]#Cc1cocc1C#C  C     1549